## Computed bond strengths of O=C(Nc1nccnn1)C12CCC(OC(F)(F)F)C1CNC2 (isolated molecules, 298.15 K, ±0.03 eV)

bond  radicals formed                                                bond dissociation enthalpy (eV)
C-N   O=[C]C12CCC(OC(F)(F)F)C1CNC2 + [NH]c1nccnn1                    3.958
C-N   [NH]C(=O)C12CCC(OC(F)(F)F)C1CNC2 + [c]1nccnn1                  4.884
C-C   O=[C]Nc1nccnn1 + FC(F)(F)OC1CC[C]2CNCC21                       3.874
C-O   O=C(Nc1nccnn1)C12CC[CH]C1CNC2 + [O]C(F)(F)F                    4.342
C-O   [O]C1CCC2(C(=O)Nc3nccnn3)CNCC12 + F[C](F)F                     4.562
C-F   O=C(Nc1nccnn1)C12CCC(O[C](F)F)C1CNC2 + fluorine atom, [F]      5.585
N-H   O=C([N]c1nccnn1)C12CCC(OC(F)(F)F)C1CNC2 + hydrogen atom, [H]   4.772
C-H   O=C(Nc1n[c]cnn1)C12CCC(OC(F)(F)F)C1CNC2 + hydrogen atom, [H]   4.546
C-H   O=C(Nc1nc[c]nn1)C12CCC(OC(F)(F)F)C1CNC2 + hydrogen atom, [H]   4.863
C-H   O=C(Nc1nccnn1)C12[CH]CC(OC(F)(F)F)C1CNC2 + hydrogen atom, [H]  4.337
C-H   O=C(Nc1nccnn1)C12C[CH]C(OC(F)(F)F)C1CNC2 + hydrogen atom, [H]  4.427
C-H   O=C(Nc1nccnn1)C12CC[C](OC(F)(F)F)C1CNC2 + hydrogen atom, [H]   4.271
C-H   O=C(Nc1nccnn1)C12CCC(OC(F)(F)F)[C]1CNC2 + hydrogen atom, [H]   4.384
C-H   O=C(Nc1nccnn1)C12CCC(OC(F)(F)F)C1[CH]NC2 + hydrogen atom, [H]  3.993
N-H   O=C(Nc1nccnn1)C12CCC(OC(F)(F)F)C1C[N]C2 + hydrogen atom, [H]   4.220
C-H   O=C(Nc1nccnn1)C12[CH]NCC1C(OC(F)(F)F)CC2 + hydrogen atom, [H]  4.019